Enthalpies of isomers, computed (isolated molecules, 298.15 K)

**C14H24N4O4S2 (±1.4 kJ/mol)**

isomer                                                                    enthalpy above the lowest of these (kJ/mol)
NC(=O)[C@@]12CNC[C@@H]1[C@H](NS(=O)(=O)[C@@H]1C[C@H]3NCCC[C@H]3CS1)O2     0.0
NC(=O)[C@@]12CNC[C@@H]1[C@@H](NS(=O)(=O)[C@@H]1C[C@@H]3NCCC[C@@H]3CS1)O2  7.4
NC(=O)[C@@]12CNC[C@@H]1[C@@H](NS(=O)(=O)[C@H]1C[C@H]3NCCC[C@H]3CS1)O2     17.7
NC(=O)[C@@]12CNC[C@@H]1[C@@H](NS(=O)(=O)[C@@H]1C[C@@H]3NCCC[C@H]3CS1)O2   2.0

**C9H12ClF3N2O3Si (±1.2 kJ/mol)**

isomer                                       enthalpy above the lowest of these (kJ/mol)
CCC[Si@@](CC=O)(c1ncno1)[C@@H](Cl)OC(F)(F)F  0.0
CCC[Si@@](CC=O)(c1ncno1)[C@H](Cl)OC(F)(F)F   2.5

**C18H23N3O3 (±1.4 kJ/mol)**

isomer                                       enthalpy above the lowest of these (kJ/mol)
CC[C@@]1(Cc2cccc(COc3ccnnn3)c2)CCO[C@@H]1CO  0.0
CC[C@@]1(Cc2cccc(COc3ccnnn3)c2)CCO[C@H]1CO   6.8

**C6H8F3N (±0.8 kJ/mol)**

isomer              enthalpy above the lowest of these (kJ/mol)
C=CC/N=C/CC(F)(F)F  0.0
C=CC/N=C\CC(F)(F)F  13.9

**C9H12BrN3 (±2 kJ/mol)**

isomer                                 enthalpy above the lowest of these (kJ/mol)
C=C[C@@]1(Br)CCNc2n[nH]cc2C1           12.3
C#C[C@@]1(N(N)C#N)[C@@H](CC)C[C@H]1Br  294.9
C[C@@]1(N)CCCc2cnnc(Br)c21             0.0

**C10H19OP (±0.9 kJ/mol)**

isomer                         enthalpy above the lowest of these (kJ/mol)
C=C[C@H](C[C@H](C=C)OC)P(C)C   0.0
C=C[C@@H](C[C@H](C=C)P(C)C)OC  6.2

**C7H11ClF3NO (±1 kJ/mol)**

isomer                           enthalpy above the lowest of these (kJ/mol)
CO[C@@]1(C(F)(F)F)NCCC[C@H]1Cl   6.2
CO[C@@]1(C(F)(F)F)NCCC[C@@H]1Cl  0.0

**C7H14O3 (±1.9 kJ/mol)**

isomer                   enthalpy above the lowest of these (kJ/mol)
COCC[C@@H](C=O)COC       146.8
COCCCCCC(=O)O            0.0
CC(C)CC(O)(O)[C@@H]1CO1  96.8